# Electron affinities of radicals, computed (gas phase, 298.15 K, ±0.6 kcal/mol)

radical: anion | electron affinity (kcal/mol)
- FC(F)c1nccc2c(COC3=NN=C[N]3)cccc12: FC(F)c1nccc2c(COc3nnc[n-]3)cccc12 | 77.0
- FC(F)C1=NN=N[N]1: FC(F)c1nnn[n-]1 | 108.1